Geometry and vibrations, computed (isolated molecules, Å, at the energy minimum):

CC(C)(CSCO)c1cncc(B(O)OC=O)c1, C11H16BNO4S:

34
CC(C)(CSCO)c1cncc(B(O)OC=O)c1
C -0.2831 0.3756 -0.7741
H -3.7087 0.4851 -0.4704
H -1.9958 0.8550 -2.9265
C 0.6727 0.5881 0.2107
H -2.7477 -0.7946 -1.2005
H 0.4900 1.2810 1.0196
C -2.7324 -0.0015 -0.4518
H -0.6588 -0.7695 -2.5635
C 2.0916 -0.9935 -0.8773
C -1.7119 -2.3120 0.7299
C 1.8908 -0.1013 0.1756
H 5.9730 -1.2006 1.7611
N 1.1966 -1.2225 -1.8422
C -1.6485 1.0458 -0.7712
C -1.7241 2.1819 0.2449
O 4.1484 -0.6234 1.1688
H -3.2669 -3.3181 0.1941
H -0.7594 -2.0724 0.2665
H 3.5127 1.0685 2.8550
C 5.1615 -0.5239 2.0361
H 3.0170 -1.5506 -0.9501
O 5.2021 0.2018 2.9955
H -2.9280 2.1252 -2.1408
C -1.9594 1.6246 -2.1574
H -1.6021 1.8219 1.2651
H -1.2019 2.3547 -2.4422
H -1.5307 -2.8084 1.6856
B 2.9621 0.1386 1.2700
H -0.9598 2.9338 0.0469
O 2.7568 1.0307 2.2526
H -2.6992 2.6649 0.1733
O -2.4007 -3.1346 -0.1790
C 0.0487 -0.5478 -1.7736
S -2.6049 -0.8025 1.1693

Vibrational wavenumbers, cm⁻¹: 16, 34, 39, 59, 70, 81, 93, 145, 170, 188, 205, 212, 219, 237, 252, 279, 309, 316, 334, 343, 358, 404, 421, 428, 450, 473, 528, 552, 577, 676, 689, 708, 735, 761, 787, 798, 813, 848, 899, 923, 940, 959, 970, 981, 993, 1000, 1032, 1045, 1061, 1066, 1124, 1151, 1169, 1176, 1194, 1210, 1230, 1245, 1268, 1292, 1313, 1329, 1337, 1359, 1400, 1403, 1416, 1420, 1431, 1461, 1465, 1474, 1495, 1495, 1500, 1510, 1527, 1612, 1641, 1765, 3033, 3036, 3043, 3047, 3096, 3103, 3107, 3112, 3121, 3123, 3141, 3168, 3178, 3206, 3711, 3817
Zero-point energy: 7.373 eV
Entropy at 298.15 K (vibrations below 60 cm^-1 counted as 60): 589.6 J/(mol K)
Rotational constants (GHz): 0.600, 0.199, 0.192

CC(C)(C[N+](=O)[O-])[C@H]1C[C@H]2OC[C@@H](B(O)O)[C@@H]2N1, C10H19BN2O5:

37
CC(C)(C[N+](=O)[O-])[C@H]1C[C@H]2OC[C@@H](B(O)O)[C@@H]2N1
H 3.3319 1.6197 1.9950
C -2.3569 -1.1751 -0.8144
C -0.8456 -1.6599 0.8990
H 1.4284 2.9358 0.9012
N 0.1585 -0.3744 -0.7891
H 2.0852 0.6343 2.7512
H 1.8986 -1.2243 0.0668
C 2.8677 1.1138 -0.5240
C 2.7148 0.7292 1.8688
O -2.0928 -1.8344 1.5271
O -2.4529 0.8461 -2.3880
C -3.0774 -1.7210 0.4558
H -0.5349 -2.5923 0.4018
H -2.0614 -2.0221 -1.4457
H 0.0154 -0.2381 2.2455
C 0.8821 2.0055 0.7424
H 0.2273 1.8562 1.6006
O 2.4162 0.0464 -2.5365
H 3.6469 0.3568 -0.5298
O 1.6915 2.0748 -2.2846
C 1.8598 0.8427 0.6041
H 0.3563 -1.1082 -1.4602
C 1.1374 -0.4930 0.3500
H 3.3742 -0.1392 1.8245
N 2.2750 1.0780 -1.8933
H -4.8211 0.5300 -2.3589
H 0.9562 -1.7355 2.1725
H -3.5207 -2.6989 0.2751
C 0.3496 -1.0445 1.5925
H -1.5003 0.8281 -2.2517
H -1.3984 0.2910 0.3925
C -1.1174 -0.6238 -0.1453
B -3.1242 -0.1209 -1.7002
H 3.2946 2.1075 -0.4143
O -4.4813 -0.1624 -1.7870
H 0.2724 2.1177 -0.1507
H -3.8545 -1.0458 0.8074

Vibrational wavenumbers, cm⁻¹: 36, 41, 58, 78, 82, 88, 131, 140, 178, 188, 232, 260, 268, 274, 281, 294, 341, 360, 374, 407, 436, 484, 495, 514, 550, 580, 592, 631, 647, 668, 670, 691, 751, 779, 814, 863, 884, 925, 941, 951, 955, 964, 969, 984, 995, 1012, 1023, 1033, 1050, 1062, 1067, 1117, 1149, 1162, 1180, 1194, 1203, 1215, 1223, 1230, 1252, 1271, 1278, 1289, 1324, 1339, 1358, 1368, 1374, 1386, 1394, 1406, 1411, 1414, 1417, 1429, 1435, 1467, 1475, 1493, 1494, 1510, 1512, 1519, 1529, 1611, 2943, 2987, 3009, 3032, 3039, 3042, 3066, 3069, 3089, 3103, 3110, 3117, 3127, 3130, 3143, 3161, 3502, 3797, 3846
Zero-point energy: 8.483 eV
Entropy at 298.15 K (vibrations below 60 cm^-1 counted as 60): 562.2 J/(mol K)
Rotational constants (GHz): 0.615, 0.303, 0.234

CC(C)(C[N+](=O)[O-])[C@H]1C[C@@H]2OC[C@@H](B(O)O)[C@H]2N1, C10H19BN2O5:

37
CC(C)(C[N+](=O)[O-])[C@H]1C[C@@H]2OC[C@@H](B(O)O)[C@H]2N1
H 2.2499 -1.0061 -0.0584
H -3.5459 -2.2499 -1.5904
C -0.7362 -1.1032 -1.0664
H -0.7868 -0.7543 1.8949
O -2.7157 -3.2152 2.0659
B -2.1344 -2.0725 1.5925
H 2.4696 2.1619 1.9328
H 2.8169 0.8952 -1.5477
H -0.2637 0.4241 -2.5017
H -0.1745 -1.7313 -0.3594
H -2.4723 -3.3658 -0.7297
C -1.7185 -0.2792 -0.2847
H -1.2689 1.3405 0.9114
C 2.1157 -0.3005 0.7619
H 1.1628 -0.4328 -1.9219
H 1.4109 -0.7307 1.4704
N 2.3517 2.8948 -1.2883
H 3.0746 -0.1890 1.2689
O -1.5480 -1.9092 -1.8820
C 0.1861 -0.0533 -1.6328
O 2.7173 3.8923 -0.6857
H 0.0049 1.9481 -0.8165
C 0.2568 0.9554 -0.4377
C 2.6955 1.5661 -0.7031
C 1.6206 1.0602 0.2707
H 3.6365 1.7043 -0.1787
C 1.4989 2.0117 1.4609
N -0.8097 0.5227 0.5325
C -2.6362 -1.3748 0.2467
H 0.8245 1.5882 2.2029
C -2.6273 -2.3217 -1.0117
H -3.4258 -3.5383 1.5129
O -1.1253 -1.5589 2.3312
O 1.6954 2.8989 -2.3216
H 1.1212 2.9894 1.1611
H -2.2655 0.3446 -1.0034
H -3.6550 -1.0116 0.4042

Vibrational wavenumbers, cm⁻¹: 22, 41, 43, 66, 86, 105, 132, 160, 196, 206, 232, 260, 269, 285, 299, 307, 341, 371, 393, 419, 453, 482, 493, 505, 509, 584, 624, 642, 653, 668, 732, 748, 768, 782, 878, 880, 901, 928, 938, 950, 957, 962, 983, 988, 1004, 1012, 1019, 1024, 1045, 1058, 1087, 1140, 1149, 1171, 1180, 1186, 1199, 1228, 1232, 1246, 1252, 1265, 1283, 1300, 1312, 1338, 1357, 1370, 1373, 1389, 1406, 1411, 1412, 1423, 1431, 1432, 1444, 1462, 1478, 1489, 1499, 1508, 1516, 1523, 1530, 1605, 2965, 2985, 3031, 3039, 3040, 3042, 3046, 3083, 3101, 3101, 3109, 3117, 3127, 3134, 3136, 3173, 3498, 3529, 3899
Zero-point energy: 8.504 eV
Entropy at 298.15 K (vibrations below 60 cm^-1 counted as 60): 556.1 J/(mol K)
Rotational constants (GHz): 0.889, 0.238, 0.209

CC(C)(C[N+](=O)[O-])[C@H]1C[C@@H]2OC[C@@H](B(O)O)[C@@H]2N1, C10H19BN2O5:

37
CC(C)(C[N+](=O)[O-])[C@H]1C[C@@H]2OC[C@@H](B(O)O)[C@@H]2N1
C 0.2398 -2.1189 0.5715
H -0.4712 -3.9529 -0.3348
O -0.0496 -1.9553 3.7330
C -0.8805 2.4834 -0.4592
H 0.6431 -3.0487 -1.3454
H -1.0234 -2.4789 -1.1506
H 1.8798 -2.0803 2.0083
H 1.1511 -0.9817 -1.7644
H -2.8956 3.7403 -1.6194
C 0.3782 -0.6242 0.2274
H 0.9621 3.7088 -1.7656
N -0.6985 -1.4790 2.8163
H -1.4357 0.2546 0.6034
C -0.1817 -2.9471 -0.6424
O 1.4202 2.1094 -0.4940
H 0.6594 3.6197 0.6473
C 0.3923 2.6000 0.3756
H -0.9207 -3.3414 1.9373
H 1.1498 1.3362 -2.3714
O -2.1295 4.1137 -2.0525
B -0.9534 3.6157 -1.5764
H -1.8429 -2.0078 1.1671
O 0.1744 4.1190 -2.1398
C 0.8691 1.0915 -1.3476
H 1.4729 -3.6886 1.4131
N -0.8960 -0.0335 -0.2020
C -0.6469 1.1048 -1.1029
O -1.1802 -0.3503 2.8152
H 0.3404 1.9979 1.2867
C 1.5615 -2.6397 1.1292
H 2.3414 -2.5606 0.3725
H 2.3675 -0.3160 -0.6577
C 1.3155 -0.2975 -0.9307
H -1.2123 0.9775 -2.0275
H -1.7787 2.4663 0.1632
C -0.8916 -2.3117 1.5933
H 0.7698 -0.1247 1.1241

Vibrational wavenumbers, cm⁻¹: 36, 40, 61, 76, 94, 112, 142, 151, 175, 188, 218, 249, 266, 291, 298, 306, 346, 352, 384, 404, 457, 495, 507, 528, 539, 563, 596, 663, 686, 738, 742, 763, 804, 816, 827, 853, 861, 907, 914, 930, 950, 960, 963, 970, 999, 1001, 1014, 1027, 1028, 1053, 1062, 1091, 1107, 1137, 1149, 1180, 1198, 1215, 1224, 1241, 1258, 1264, 1288, 1304, 1314, 1333, 1344, 1356, 1364, 1368, 1391, 1398, 1404, 1412, 1415, 1430, 1456, 1462, 1480, 1481, 1493, 1503, 1510, 1521, 1541, 1602, 2974, 3026, 3037, 3039, 3049, 3053, 3063, 3085, 3099, 3105, 3110, 3115, 3122, 3130, 3135, 3173, 3539, 3771, 3907
Zero-point energy: 8.504 eV
Entropy at 298.15 K (vibrations below 60 cm^-1 counted as 60): 556.0 J/(mol K)
Rotational constants (GHz): 0.823, 0.241, 0.222